Conformers of CCC(=O)[C@H](O)C(C)C (computed, gas phase, atoms numbered as in the SMILES, hydrogens last, ±0.4 kJ/mol):

conformer: shape | energy above the lowest (kJ/mol)
- 1: C1-C2-C3-O4 -9°; C2-C3-C5-O6 -178°; C3-C5-O6-H16 0°; C3-C5-C7-C8 -178°; hydrogen bond O6-H···O4 1.97 Å | 0.00
- 2: C1-C2-C3-O4 -128°; C2-C3-C5-O6 -179°; C3-C5-O6-H16 -1°; C3-C5-C7-C8 59°; hydrogen bond O6-H···O4 1.96 Å | 4.62
- 3: C1-C2-C3-O4 -76°; C2-C3-C5-O6 -170°; C3-C5-O6-H16 -5°; C3-C5-C7-C8 -178°; hydrogen bond O6-H···O4 1.98 Å | 5.27
- 4: C1-C2-C3-O4 -20°; C2-C3-C5-O6 -174°; C3-C5-O6-H16 -1°; C3-C5-C7-C8 -78°; hydrogen bond O6-H···O4 1.95 Å | 8.68
- 5: C1-C2-C3-O4 14°; C2-C3-C5-O6 -141°; C3-C5-O6-H16 -31°; C3-C5-C7-C8 -179°; hydrogen bond O6-H···O4 2.13 Å | 9.59